# Calculated bond strengths (gas phase, 298.15 K, machine-learned potential, ±0.02 eV)

## COC(=O)Cc1ccc(C#N)cc1

bond: radicals formed; bond dissociation enthalpy (eV)
- C-O: [CH3] + N#Cc1ccc(CC([O])=O)cc1; 3.828
- C-O: C[O] + N#Cc1ccc(C[C]=O)cc1; 4.356
- C-C: CO[C]=O + [CH2]c1ccc(C#N)cc1; 3.458
- C-C: [CH2]C(=O)OC + N#Cc1cc[c]cc1; 4.282
- C-C: COC(=O)Cc1cc[c]cc1 + [C]#N; 5.809
- C-H: [CH2]OC(=O)Cc1ccc(C#N)cc1 + [H]; 4.328
- C-H: COC(=O)[CH]c1ccc(C#N)cc1 + [H]; 3.653
- C-H: COC(=O)Cc1[c]cc(C#N)cc1 + [H]; 4.926
- C-H: COC(=O)Cc1c[c]c(C#N)cc1 + [H]; 4.966

## COC(=O)Cc1ccc(Cl)cc1

- C-O: [CH3] + [O]C(=O)Cc1ccc(Cl)cc1; 3.805
- C-O: C[O] + O=[C]Cc1ccc(Cl)cc1; 4.347
- C-C: CO[C]=O + [CH2]c1ccc(Cl)cc1; 3.483
- C-C: [CH2]C(=O)OC + Clc1cc[c]cc1; 4.287
- C-Cl: COC(=O)Cc1cc[c]cc1 + [Cl]; 4.210
- C-H: [CH2]OC(=O)Cc1ccc(Cl)cc1 + [H]; 4.319
- C-H: COC(=O)[CH]c1ccc(Cl)cc1 + [H]; 3.636
- C-H: COC(=O)Cc1[c]cc(Cl)cc1 + [H]; 4.919
- C-H: COC(=O)Cc1c[c]c(Cl)cc1 + [H]; 4.966

## COC(=O)Cc1cccs1

- C-O: [CH3] + [O]C(=O)Cc1cccs1; 3.790
- C-O: C[O] + O=[C]Cc1cccs1; 4.331
- C-C: CO[C]=O + [CH2]c1cccs1; 3.348
- C-C: [CH2]C(=O)OC + [c]1cccs1; 4.444
- C-H: [CH2]OC(=O)Cc1cccs1 + [H]; 4.320
- C-H: COC(=O)[CH]c1cccs1 + [H]; 3.464
- C-H: COC(=O)Cc1[c]ccs1 + [H]; 5.018
- C-H: COC(=O)Cc1c[c]cs1 + [H]; 5.008
- C-H: COC(=O)Cc1cc[c]s1 + [H]; 5.098